## Proton affinities (computed, isolated molecules, 298.15 K, ±2 kJ/mol)

### OC1CNC(O)C1

ion formed: atom | proton affinity (kJ/mol)
OC1C[NH2+]C(O)C1: N | 936.2

### CC1(CCO)OCCO1

CC1(CCO)OCC[OH+]1: O | 883.3

### OCCC1OC1B(O)O

OCCC1[OH+]C1B(O)O: O | 848.1
OB(O)C1OC1CC[OH2+]: O | 839.4

### NC=CC=CC1CCC1

[NH3+]C=CC=CC1CCC1: N | 887.0